# Calculated molecules in contact (gas phase, best geometry found, against the relaxed molecules far apart, machine-learned potential, ±0.004 eV)

| pair | energy gained on contact (eV) | closest contact |
| --- | --- | --- |
| C=C[P@@H]C with CN(C)C | 0.162 | H···H 2.62 Å |
| CS with CSSC | 0.169 | H···H 2.68 Å |
| CSCCCBr with C#N | 0.172 | S···H 2.50 Å |

24
C=C[P@@H]C and CN(C)C, energy gained on contact 0.162 eV
C 1.985 -3.204 -2.097
C 1.028 -2.998 -1.188
P 0.570 -1.315 -0.668
C -1.262 -1.438 -0.823
H 2.521 -2.372 -2.535
H 2.259 -4.199 -2.422
H 0.502 -3.851 -0.768
H 0.636 -1.538 0.726
H -1.659 -2.357 -0.395
H -1.699 -0.582 -0.313
H -1.529 -1.395 -1.878
C -1.267 1.835 1.881
N -0.317 1.450 0.856
C 1.041 1.672 1.314
C -0.561 2.191 -0.367
H -1.196 2.904 2.137
H -1.088 1.255 2.784
H -2.282 1.635 1.537
H 1.225 1.087 2.214
H 1.741 1.350 0.544
H 1.233 2.732 1.543
H -0.442 3.277 -0.227
H 0.135 1.860 -1.136
H -1.576 2.002 -0.716

16
CS and CSSC, energy gained on contact 0.169 eV
C -1.396 2.267 1.015
S -1.637 2.235 -0.779
H -2.217 1.772 1.525
H -1.381 3.314 1.303
H -0.452 1.807 1.292
H -1.595 0.904 -0.909
C 1.814 0.321 -0.648
S 1.437 -0.496 0.921
S -0.406 -1.285 0.588
C -0.017 -2.842 -0.244
H 2.794 0.779 -0.519
H 1.864 -0.404 -1.456
H 1.075 1.087 -0.867
H -0.967 -3.346 -0.416
H 0.469 -2.657 -1.198
H 0.615 -3.455 0.391

18
CSCCCBr and C#N, energy gained on contact 0.172 eV
C -1.333 0.155 2.157
S -1.083 -0.531 0.511
C 0.571 0.133 0.192
C 1.113 -0.385 -1.131
C 1.307 -1.886 -1.184
Br 2.642 -2.481 0.106
H -2.315 -0.162 2.495
H -1.295 1.242 2.134
H -0.578 -0.228 2.839
H 1.224 -0.166 1.012
H 0.518 1.222 0.171
H 2.063 0.110 -1.335
H 0.429 -0.113 -1.941
H 0.403 -2.432 -0.935
H 1.679 -2.206 -2.151
C -1.794 2.552 -0.975
N -1.653 3.644 -1.320
H -1.898 1.533 -0.646